Computed conformers (gas phase, atoms numbered as in the SMILES, hydrogens last, from a machine-learned potential, ±0.1 kcal/mol):

NCc1cnccc1C[C@@]1(CNO)[C@@H]2CO[C@@H]21

conformer  shape                                                                                            relative energy (kcal/mol)
1          H18-N1-C2-C3 -180°; N1-C2-C3-C4 108°; C7-C8-C9-C10 76°; C8-C9-C10-C11 57°; C9-C10-C11-N12 73°    0.00
2          H18-N1-C2-C3 -177°; N1-C2-C3-C4 119°; C7-C8-C9-C10 108°; C8-C9-C10-C11 -47°; C9-C10-C11-N12 76°  0.91
3          H18-N1-C2-C3 -54°; N1-C2-C3-C4 94°; C7-C8-C9-C10 80°; C8-C9-C10-C11 60°; C9-C10-C11-N12 73°      0.92
4          H18-N1-C2-C3 174°; N1-C2-C3-C4 -5°; C7-C8-C9-C10 54°; C8-C9-C10-C11 52°; C9-C10-C11-N12 92°      2.07
5          H18-N1-C2-C3 -57°; N1-C2-C3-C4 -94°; C7-C8-C9-C10 96°; C8-C9-C10-C11 137°; C9-C10-C11-N12 84°    2.91

C=C(CO/C=C\C1CC1)c1ccncc1

conformer  shape                                                                                         relative energy (kcal/mol)
1          C1-C2-C3-O4 134°; C2-C3-O4-C5 -63°; C3-O4-C5-C6 135°; C5-C6-C7-C8 149°; C1-C2-C10-C11 147°    0.00
2          C1-C2-C3-O4 8°; C2-C3-O4-C5 78°; C3-O4-C5-C6 -159°; C5-C6-C7-C8 142°; C1-C2-C10-C11 152°      1.26
3          C1-C2-C3-O4 -2°; C2-C3-O4-C5 81°; C3-O4-C5-C6 -169°; C5-C6-C7-C8 144°; C1-C2-C10-C11 33°      1.43
4          C1-C2-C3-O4 129°; C2-C3-O4-C5 159°; C3-O4-C5-C6 -146°; C5-C6-C7-C8 146°; C1-C2-C10-C11 -25°   1.50
5          C1-C2-C3-O4 -105°; C2-C3-O4-C5 -171°; C3-O4-C5-C6 155°; C5-C6-C7-C8 145°; C1-C2-C10-C11 -22°  1.62

O=C(/C=C/c1ccco1)OCc1ccc(F)cc1

conformer  shape                                                                                              relative energy (kcal/mol)
1          O1-C2-C3-C4 1°; C3-C4-C5-C6 -180°; O1-C2-O10-C11 2°; C2-O10-C11-C12 86°; O10-C11-C12-C13 84°       0.00
2          O1-C2-C3-C4 0°; C3-C4-C5-C6 179°; O1-C2-O10-C11 3°; C2-O10-C11-C12 84°; O10-C11-C12-C13 82°        0.00
3          O1-C2-C3-C4 -179°; C3-C4-C5-C6 -179°; O1-C2-O10-C11 4°; C2-O10-C11-C12 83°; O10-C11-C12-C13 81°    0.75
4          O1-C2-C3-C4 0°; C3-C4-C5-C6 -180°; O1-C2-O10-C11 0°; C2-O10-C11-C12 -180°; O10-C11-C12-C13 -89°    0.77
5          O1-C2-C3-C4 0°; C3-C4-C5-C6 -179°; O1-C2-O10-C11 -1°; C2-O10-C11-C12 -177°; O10-C11-C12-C13 -114°  0.84

O=C(/C=C\c1ccco1)OCc1ccc(F)cc1

conformer  shape                                                                                            relative energy (kcal/mol)
1          O1-C2-C3-C4 -2°; C3-C4-C5-C6 2°; O1-C2-O10-C11 2°; C2-O10-C11-C12 84°; O10-C11-C12-C13 -98°      0.00
2          O1-C2-C3-C4 0°; C3-C4-C5-C6 2°; O1-C2-O10-C11 3°; C2-O10-C11-C12 86°; O10-C11-C12-C13 84°        0.01
3          O1-C2-C3-C4 -7°; C3-C4-C5-C6 3°; O1-C2-O10-C11 4°; C2-O10-C11-C12 80°; O10-C11-C12-C13 -108°     0.12
4          O1-C2-C3-C4 3°; C3-C4-C5-C6 -2°; O1-C2-O10-C11 0°; C2-O10-C11-C12 -178°; O10-C11-C12-C13 -83°    0.69
5          O1-C2-C3-C4 -117°; C3-C4-C5-C6 -171°; O1-C2-O10-C11 4°; C2-O10-C11-C12 89°; O10-C11-C12-C13 89°  1.88

CN(C)CC(=N)OC[SiH3]

conformer  shape                                                                    relative energy (kcal/mol)
1          C1-N2-C4-C5 -77°; N2-C4-C5-N6 -18°; C4-C5-O7-C8 177°; C5-O7-C8-Si9 179°  0.00
2          C1-N2-C4-C5 161°; N2-C4-C5-N6 -19°; C4-C5-O7-C8 178°; C5-O7-C8-Si9 84°   0.40
3          C1-N2-C4-C5 -160°; N2-C4-C5-N6 18°; C4-C5-O7-C8 -177°; C5-O7-C8-Si9 84°  0.47
4          C1-N2-C4-C5 65°; N2-C4-C5-N6 90°; C4-C5-O7-C8 176°; C5-O7-C8-Si9 -85°    3.10
5          C1-N2-C4-C5 169°; N2-C4-C5-N6 109°; C4-C5-O7-C8 178°; C5-O7-C8-Si9 176°  3.21

NCN1CN[C@@H]2CN(C(=O)O)[C@H](Cl)C[C@@H]21

conformer  shape                                                                        relative energy (kcal/mol)
1          H16-N1-C2-N3 -174°; N1-C2-N3-C4 69°; C7-N8-C9-O10 -1°; N8-C9-O11-H26 180°    0.00
2          H16-N1-C2-N3 70°; N1-C2-N3-C4 168°; C7-N8-C9-O10 -1°; N8-C9-O11-H26 180°     0.17
3          H16-N1-C2-N3 -133°; N1-C2-N3-C4 -61°; C7-N8-C9-O10 -1°; N8-C9-O11-H26 179°   0.59
4          H16-N1-C2-N3 -150°; N1-C2-N3-C4 -65°; C7-N8-C9-O10 177°; N8-C9-O11-H26 180°  0.79
5          H16-N1-C2-N3 -51°; N1-C2-N3-C4 167°; C7-N8-C9-O10 -3°; N8-C9-O11-H26 179°    1.91